# Bonds broken and formed, calculated (isolated molecules, 298.15 K, bond dissociation enthalpies in kcal/mol, machine-learned potential, ±0.5 kcal/mol)

NCc1cc(CO)on1 + F (hydrogen fluoride) → NCc1cc(CF)on1 + O (water): ΔH 1.3 kcal/mol
  broken: C-O in NCc1cc(CO)on1 79.9, F-H in F (hydrogen fluoride) 136.3
  formed: C-F in NCc1cc(CF)on1 96.3, O-H in O (water) 118.6